## Conformers (calculated, isolated molecules, atoms numbered as in the SMILES, hydrogens last, machine-learned potential, ±0.004 eV)

### Cl[C@@H]1CNC[C@]2(/C=N/c3ccc4ccncc4c3)NCC[C@@H]12

conformer: shape | energy above the lowest (eV)
1: C5-C6-C7-N8 -127°; C7-N8-C9-C10 136°; Cl1 on C2 equatorial; C7 on C6 axial; N19 on C6 equatorial; C21 on C22 equatorial | 0.000
2: C5-C6-C7-N8 141°; C7-N8-C9-C10 -136°; Cl1 on C2 equatorial; C7 on C6 axial; N19 on C6 equatorial; C21 on C22 equatorial | 0.053
3: C5-C6-C7-N8 80°; C7-N8-C9-C10 -136°; Cl1 on C2 equatorial; C7 on C6 axial; N19 on C6 equatorial; C21 on C22 equatorial | 0.061
4: C5-C6-C7-N8 71°; C7-N8-C9-C10 135°; Cl1 on C2 equatorial; C7 on C6 axial; N19 on C6 equatorial; C21 on C22 equatorial | 0.066
5: C5-C6-C7-N8 90°; C7-N8-C9-C10 136°; Cl1 on C2 equatorial; C7 on C6 axial; N19 on C6 equatorial; C21 on C22 equatorial | 0.067

### CO[C@@H]1CCc2c(noc2CCO)C1

1: C1-O2-C3-C4 -166°; O9-C10-C11-C12 56°; C10-C11-C12-O13 -72°; C11-C12-O13-H27 57° | 0.000
2: C1-O2-C3-C4 -168°; O9-C10-C11-C12 -59°; C10-C11-C12-O13 71°; C11-C12-O13-H27 -55° | 0.001
3: C1-O2-C3-C4 -172°; O9-C10-C11-C12 57°; C10-C11-C12-O13 -71°; C11-C12-O13-H27 56° | 0.021
4: C1-O2-C3-C4 -80°; O9-C10-C11-C12 78°; C10-C11-C12-O13 61°; C11-C12-O13-H27 -65° | 0.025
5: C1-O2-C3-C4 -79°; O9-C10-C11-C12 -90°; C10-C11-C12-O13 -66°; C11-C12-O13-H27 175° | 0.052

### ON[C@@](O)(C(F)F)[C@H](O)n1cncn1

1: H15-O1-N2-C3 107°; O1-N2-C3-O4 68°; N2-C3-O4-H17 -87°; N2-C3-C5-F6 71°; N2-C3-C8-O9 83°; hydrogen bond O1-H···N14 1.98 Å; hydrogen bond O4-H···O9 2.10 Å; hydrogen bond O9-H···O1 2.02 Å | 0.000
2: H15-O1-N2-C3 100°; O1-N2-C3-O4 38°; N2-C3-O4-H17 -30°; N2-C3-C5-F6 69°; N2-C3-C8-O9 179°; hydrogen bond O1-H···N14 1.98 Å; hydrogen bond O4-H···O1 2.02 Å; hydrogen bond O9-H···O4 2.14 Å | 0.000
3: H15-O1-N2-C3 121°; O1-N2-C3-O4 55°; N2-C3-O4-H17 -44°; N2-C3-C5-F6 68°; N2-C3-C8-O9 -50° | 0.099
4: H15-O1-N2-C3 124°; O1-N2-C3-O4 -172°; N2-C3-O4-H17 56°; N2-C3-C5-F6 -58°; N2-C3-C8-O9 60° | 0.127
5: H15-O1-N2-C3 124°; O1-N2-C3-O4 -176°; N2-C3-O4-H17 54°; N2-C3-C5-F6 -45°; N2-C3-C8-O9 -172°; hydrogen bond N2-H···N14 2.07 Å | 0.139

### O=C(CBr)c1ccccc1

1: O1-C2-C3-Br4 106°; O1-C2-C5-C6 178° | 0.000
2: O1-C2-C3-Br4 2°; O1-C2-C5-C6 -1° | 0.061

### CC(C)[C@@](C)(N)O

1: C1-C2-C4-C5 -63°; C2-C4-N6-H18 -79°; C2-C4-O7-H20 -161° | 0.000
2: C1-C2-C4-C5 -178°; C2-C4-N6-H18 -173°; C2-C4-O7-H20 174° | 0.014
3: C1-C2-C4-C5 58°; C2-C4-N6-H18 -76°; C2-C4-O7-H20 -164° | 0.023
4: C1-C2-C4-C5 172°; C2-C4-N6-H18 166°; C2-C4-O7-H20 68° | 0.164

### C#CC[C@@H](N)O

1: C2-C3-C4-N5 -65°; C3-C4-N5-H11 57°; C3-C4-O6-H13 -55° | 0.000
2: C2-C3-C4-N5 -178°; C3-C4-N5-H11 66°; C3-C4-O6-H13 53° | 0.017
3: C2-C3-C4-N5 65°; C3-C4-N5-H11 -167°; C3-C4-O6-H13 -80° | 0.043
4: C2-C3-C4-N5 -50°; C3-C4-N5-H11 -79°; C3-C4-O6-H13 -161° | 0.082
5: C2-C3-C4-N5 -56°; C3-C4-N5-H11 63°; C3-C4-O6-H13 -179° | 0.093